Conformers of CC[C@@](O)(C#N)[C@@H]1CO1 (calculated, isolated molecules, atoms numbered as in the SMILES, hydrogens last, ±0.4 kJ/mol)

conformer	shape	relative energy (kJ/mol)
1	C1-C2-C3-O4 -60°; C2-C3-O4-H15 -172°; C2-C3-C7-C8 -110°	0.00
2	C1-C2-C3-O4 -179°; C2-C3-O4-H15 -173°; C2-C3-C7-C8 -112°	0.08
3	C1-C2-C3-O4 -57°; C2-C3-O4-H15 -82°; C2-C3-C7-C8 156°; hydrogen bond O4-H···O9 2.11 Å	0.40
4	C1-C2-C3-O4 61°; C2-C3-O4-H15 -88°; C2-C3-C7-C8 161°; hydrogen bond O4-H···O9 2.08 Å	2.45